Calculated positions (Å), a relaxed molecule. Atoms in the order of the SMILES, hydrogens last

25
C8H13NO3
C 1.63 0.78 -2.17
C 0.62 0.36 -2.92
C -0.81 0.25 -2.47
N -1.08 0.88 -1.19
C -0.93 0.19 -0.13
C -0.49 -1.26 -0.06
O -0.17 -1.68 1.26
C 0.95 -1.14 1.77
C 1.16 -1.57 3.18
O 1.67 -0.40 1.14
O -1.18 0.70 1.08
C -1.54 2.08 1.09
H 1.50 1.09 -1.14
H 2.63 0.82 -2.57
H 0.80 0.05 -3.94
H -1.44 0.75 -3.21
H -1.11 -0.81 -2.49
H -1.30 -1.90 -0.38
H 0.37 -1.39 -0.72
H 0.35 -1.20 3.79
H 1.15 -2.66 3.24
H 2.11 -1.19 3.54
H -1.68 2.34 2.14
H -2.46 2.24 0.53
H -0.75 2.68 0.65

Bonds of each atom but hydrogen, with their lengths:
C1: C2 1.33, H13 1.08, H14 1.08
C2: C1 1.33, C3 1.50, H15 1.08
C3: C2 1.50, N4 1.45, H16 1.09, H17 1.10
N4: C3 1.45, C5 1.27
C5: N4 1.27, C6 1.52, O11 1.34
C6: C5 1.52, O7 1.42, H18 1.08, H19 1.09
O7: C6 1.42, C8 1.34
C8: O7 1.34, C9 1.49, O10 1.21
C9: C8 1.49, H20 1.08, H21 1.09, H22 1.08
O10: C8 1.21
O11: C5 1.34, C12 1.43
C12: O11 1.43, H23 1.09, H24 1.09, H25 1.09

Double bonds: C1=C2, N4=C5, C8=O10

N4=C5 E: C3 and O11 on opposite sides

SMILES: C=CC/N=C(\COC(C)=O)OC